## Computed enthalpies of homolysis (isolated molecules, 298.15 K, machine-learned potential, ±2 kJ/mol)

### CC(=O)CC1CCC(O)CC1

bond	radicals formed	enthalpy of homolysis (kJ/mol)
C-C	[CH3] + O=[C]CC1CCC(O)CC1	353
C-C	C[C]=O + [CH2]C1CCC(O)CC1	351
C-C	[CH2]C(C)=O + OC1CC[CH]CC1	351
C-O	CC(=O)CC1CC[CH]CC1 + [OH]	402
C-H	[CH2]C(=O)CC1CCC(O)CC1 + [H]	404
C-H	CC(=O)[CH]C1CCC(O)CC1 + [H]	385
C-H	CC(=O)C[C]1CCC(O)CC1 + [H]	407
C-H	CC(=O)CC1[CH]CC(O)CC1 + [H]	415
C-H	CC(=O)CC1C[CH]C(O)CC1 + [H]	417
C-H	CC(=O)CC1CC[C](O)CC1 + [H]	394
O-H	CC(=O)CC1CCC([O])CC1 + [H]	442

### C#CCNC[N+](=O)[O-]

bond	radicals formed	enthalpy of homolysis (kJ/mol)
C-C	[C]#C + [CH2]NC[N+](=O)[O-]	492
C-N	C#C[CH2] + [NH]C[N+](=O)[O-]	305
C-N	C#CC[NH] + [CH2][N+](=O)[O-]	368
C-H	[C]#CCNC[N+](=O)[O-] + [H]	559
C-H	C#C[CH]NC[N+](=O)[O-] + [H]	346
N-H	C#CC[N]C[N+](=O)[O-] + [H]	428
C-H	C#CCN[CH][N+](=O)[O-] + [H]	359
C-N	C#CCN[CH2] + O=[N+][O-]	243